## Bond lengths and angles (computed, isolated molecules, atoms numbered as in the SMILES, hydrogens last)

### C=CC[C@H](C=C)N/C=C\c1ccc(N)cc1

| bond | length (Å) |
| --- | --- |
| C1=C2 | 1.333 |
| C2-C3 | 1.497 |
| C3-C4 | 1.538 |
| C4-C5 | 1.509 |
| C5=C6 | 1.331 |
| C4-N7 | 1.449 |
| N7-C8 | 1.385 |
| C8=C9 | 1.347 |
| C9-C10 | 1.465 |
| C10:C11 | 1.401 |
| C11:C12 | 1.385 |
| C12:C13 | 1.397 |
| C13-N14 | 1.400 |
| C13:C15 | 1.394 |
| C15:C16 | 1.389 |
| C16:C10 | 1.401 |

| angle | value (degrees) |
| --- | --- |
| C1-C2-C3 | 123.9 |
| C2-C3-C4 | 112.1 |
| C3-C4-C5 | 110.8 |
| C3-C4-N7 | 108.7 |
| C5-C4-N7 | 114.9 |
| C4-C5-C6 | 125.2 |
| C4-N7-C8 | 118.4 |
| N7-C8-C9 | 127.3 |
| C8-C9-C10 | 126.8 |
| C9-C10-C11 | 119.5 |
| C9-C10-C16 | 123.5 |
| C11-C10-C16 | 117.0 |
| C10-C11-C12 | 121.8 |
| C11-C12-C13 | 120.6 |

### C=CC[C@H](C=C)N/C=C/c1cccs1

| bond | length (Å) |
| --- | --- |
| C1=C2 | 1.333 |
| C2-C3 | 1.497 |
| C3-C4 | 1.538 |
| C4-C5 | 1.508 |
| C5=C6 | 1.331 |
| C4-N7 | 1.447 |
| N7-C8 | 1.379 |
| C8=C9 | 1.345 |
| C9-C10 | 1.449 |
| C10:C11 | 1.373 |
| C11:C12 | 1.422 |
| C12:C13 | 1.363 |
| C13:S14 | 1.718 |
| S14:C10 | 1.729 |

| angle | value (degrees) |
| --- | --- |
| C1-C2-C3 | 123.9 |
| C2-C3-C4 | 112.3 |
| C3-C4-C5 | 110.8 |
| C3-C4-N7 | 108.8 |
| C5-C4-N7 | 115.1 |
| C4-C5-C6 | 125.4 |
| C4-N7-C8 | 119.6 |
| N7-C8-C9 | 125.6 |
| C8-C9-C10 | 124.8 |
| C9-C10-C11 | 126.8 |
| C9-C10-S14 | 123.1 |
| C11-C10-S14 | 110.2 |
| C10-C11-C12 | 113.4 |
| C11-C12-C13 | 112.5 |